Molecules relaxed and distorted: computed positions (nm); atoms in the order of the SMILES, hydrogens last

**C#CCCC(=O)COC**

188.3 kJ/mol higher:
atom  x (nm)   y (nm)   z (nm)
C1    0.2528   0.2290   -0.2405
C2    0.2170   0.1612   -0.1396
C3    0.1933   0.0788   -0.0115
C4    0.0474   0.0516   -0.0049
C5    0.0019   -0.0301  0.1206
O6    0.0822   -0.0653  0.2039
C7    -0.1399  -0.0482  0.1444
O8    -0.2247  -0.0468  0.0424
C9    -0.2131  -0.1730  -0.0369
H10   0.2723   0.2804   -0.3130
H11   0.2292   0.1339   0.0824
H12   0.2454   -0.0111  -0.0174
H13   -0.0198  0.1490   -0.0087
H14   0.0040   0.0089   -0.0901
H15   -0.1411  -0.1495  0.2170
H16   -0.1662  0.0363   0.2080
H17   -0.2455  -0.2560  0.0297
H18   -0.1110  -0.1973  -0.0629
H19   -0.2762  -0.1639  -0.1271

Relaxed:
atom  x (nm)   y (nm)   z (nm)
C1    0.2450   0.2259   -0.2327
C2    0.2219   0.1614   -0.1336
C3    0.1909   0.0830   -0.0142
C4    0.0412   0.0570   -0.0017
C5    0.0082   -0.0255  0.1202
O6    0.0931   -0.0676  0.1956
C7    -0.1393  -0.0492  0.1500
O8    -0.2209  -0.0504  0.0357
C9    -0.2121  -0.1733  -0.0335
H10   0.2664   0.2829   -0.3197
H11   0.2267   0.1351   0.0745
H12   0.2444   -0.0118  -0.0174
H13   -0.0151  0.1504   0.0039
H14   0.0029   0.0061   -0.0903
H15   -0.1481  -0.1415  0.2079
H16   -0.1730  0.0337   0.2124
H17   -0.2471  -0.2557  0.0292
H18   -0.1096  -0.1948  -0.0652
H19   -0.2754  -0.1653  -0.1213

**FC[C@H](Oc1ccccc1)c1ccccc1**

Relaxed:
atom  x (nm)   y (nm)   z (nm)
F1    -0.2049  0.3215   0.0207
C2    -0.2114  0.1999   -0.0444
C3    -0.1084  0.1046   0.0118
O4    0.0176   0.1576   -0.0251
C5    0.1282   0.1115   0.0406
C6    0.1283   0.0038   0.1289
C7    0.2477   -0.0335  0.1905
C8    0.3657   0.0345   0.1645
C9    0.3644   0.1415   0.0753
C10   0.2465   0.1801   0.0135
C11   -0.1327  -0.0340  -0.0434
C12   -0.0725  -0.0749  -0.1620
C13   -0.0987  -0.2015  -0.2134
C14   -0.1852  -0.2876  -0.1468
C15   -0.2460  -0.2468  -0.0285
C16   -0.2197  -0.1205  0.0229
H17   -0.3114  0.1589   -0.0305
H18   -0.1924  0.2166   -0.1504
H19   -0.1176  0.1039   0.1208
H20   0.0383   -0.0521  0.1491
H21   0.2472   -0.1172  0.2588
H22   0.4576   0.0047   0.2127
H23   0.4556   0.1957   0.0543
H24   0.2434   0.2635   -0.0551
H25   -0.0042  -0.0082  -0.2127
H26   -0.0510  -0.2330  -0.3051
H27   -0.2048  -0.3862  -0.1865
H28   -0.3130  -0.3135  0.0239
H29   -0.2661  -0.0890  0.1157

152.2 kJ/mol higher:
atom  x (nm)   y (nm)   z (nm)
F1    -0.2061  0.3245   0.0156
C2    -0.2092  0.2015   -0.0387
C3    -0.1081  0.1111   0.0123
O4    0.0134   0.1593   -0.0194
C5    0.1315   0.1050   0.0371
C6    0.1310   -0.0048  0.1225
C7    0.2474   -0.0427  0.1855
C8    0.3624   0.0333   0.1695
C9    0.3626   0.1427   0.0734
C10   0.2441   0.1710   0.0107
C11   -0.1343  -0.0333  -0.0435
C12   -0.0670  -0.0739  -0.1614
C13   -0.1006  -0.1926  -0.2082
C14   -0.1838  -0.2900  -0.1516
C15   -0.2488  -0.2456  -0.0280
C16   -0.2199  -0.1245  0.0243
H17   -0.3075  0.1615   -0.0305
H18   -0.1933  0.2150   -0.1473
H19   -0.1175  0.1144   0.1249
H20   0.0363   -0.0478  0.1522
H21   0.2520   -0.1172  0.2689
H22   0.4563   0.0035   0.2136
H23   0.4553   0.1999   0.0592
H24   0.2331   0.2651   -0.0532
H25   -0.0059  -0.0068  -0.2095
H26   -0.0508  -0.2251  -0.3041
H27   -0.1977  -0.3877  -0.1891
H28   -0.3160  -0.3214  0.0244
H29   -0.2603  -0.0917  0.1101

**C/C=N\CCC**

Relaxed:
atom  x (nm)   y (nm)   z (nm)
C1    -0.0282  -0.2633  -0.0397
C2    -0.0716  -0.1384  -0.1108
N3    -0.0650  -0.0179  -0.0709
C4    -0.0093  0.0102   0.0612
C5    -0.0072  0.1600   0.0858
C6    0.0852   0.2327   -0.0107
H7    0.0134   -0.2439  0.0587
H8    0.0461   -0.3158  -0.0998
H9    -0.1136  -0.3304  -0.0290
H10   -0.1146  -0.1535  -0.2097
H11   -0.0692  -0.0393  0.1381
H12   0.0925   -0.0295  0.0687
H13   -0.1090  0.1981   0.0756
H14   0.0240   0.1785   0.1888
H15   0.0548   0.2136   -0.1135
H16   0.0836   0.3403   0.0062
H17   0.1881   0.1985   0.0010

233.2 kJ/mol higher:
atom  x (nm)   y (nm)   z (nm)
C1    -0.0309  -0.2641  -0.0458
C2    -0.0763  -0.1283  -0.1145
N3    -0.0540  -0.0151  -0.0804
C4    -0.0128  0.0140   0.0604
C5    -0.0088  0.1628   0.0798
C6    0.0900   0.2379   -0.0152
H7    0.0203   -0.2464  0.0682
H8    0.0525   -0.3149  -0.1101
H9    -0.1148  -0.3256  -0.0332
H10   -0.1238  -0.1513  -0.2282
H11   -0.0702  -0.0348  0.1263
H12   0.0946   -0.0452  0.0691
H13   -0.1031  0.1840   0.0789
H14   0.0370   0.1848   0.1831
H15   0.0535   0.2167   -0.1129
H16   0.0786   0.3509   0.0043
H17   0.2007   0.2011   -0.0038

**CC(C)[C@H]1COC(=O)[C@H]1C(=O)O**

236.8 kJ/mol higher:
atom  x (nm)   y (nm)   z (nm)
C1    0.0711   -0.1290  -0.0867
C2    -0.0577  -0.0994  -0.0090
C3    -0.0922  -0.2196  0.0826
C4    -0.0519  0.0232   0.0683
C5    0.0650   0.0330   0.1700
O6    0.1666   0.0818   0.1128
C7    0.1251   0.1614   -0.0087
O8    0.2093   0.2116   -0.0822
C9    -0.0088  0.1448   -0.0120
C10   -0.0744  0.1669   -0.1568
O11   -0.1896  0.1182   -0.1708
O12   0.0003   0.2127   -0.2456
H13   0.0966   -0.0580  -0.1601
H14   0.0582   -0.2201  -0.1374
H15   0.1558   -0.1499  -0.0110
H16   -0.1392  -0.0938  -0.0818
H17   -0.1056  -0.3097  0.0241
H18   -0.0220  -0.2416  0.1616
H19   -0.1842  -0.1941  0.1318
H20   -0.1473  0.0345   0.1174
H21   0.0351   0.0997   0.2566
H22   0.1006   -0.0602  0.2088
H23   -0.0593  0.2393   0.0386
H24   0.0862   0.2326   -0.2060

Relaxed:
atom  x (nm)   y (nm)   z (nm)
C1    0.0720   -0.1350  -0.0837
C2    -0.0579  -0.1040  -0.0100
C3    -0.0977  -0.2202  0.0806
C4    -0.0535  0.0269   0.0701
C5    0.0605   0.0331   0.1723
O6    0.1727   0.0948   0.1047
C7    0.1304   0.1608   -0.0030
O8    0.2052   0.2183   -0.0782
C9    -0.0203  0.1517   -0.0127
C10   -0.0799  0.1612   -0.1525
O11   -0.1920  0.1246   -0.1749
O12   -0.0031  0.2169   -0.2459
H13   0.0991   -0.0572  -0.1553
H14   0.0612   -0.2276  -0.1399
H15   0.1556   -0.1478  -0.0147
H16   -0.1368  -0.0913  -0.0841
H17   -0.1102  -0.3110  0.0219
H18   -0.0217  -0.2406  0.1561
H19   -0.1918  -0.1999  0.1317
H20   -0.1492  0.0391   0.1206
H21   0.0355   0.0952   0.2581
H22   0.0946   -0.0641  0.2067
H23   -0.0578  0.2400   0.0403
H24   0.0851   0.2363   -0.2080

**C=C(/C=C/S)C(C)=O**

Relaxed:
atom  x (nm)   y (nm)   z (nm)
C1    -0.1497  0.0554   0.0759
C2    -0.0342  0.0092   0.0240
C3    0.0465   -0.0837  0.1030
C4    0.1637   -0.1398  0.0693
S5    0.2554   -0.2503  0.1685
C6    0.0077   0.0541   -0.1127
C7    -0.0814  0.1501   -0.1880
O8    0.1110   0.0152   -0.1634
H9    -0.2137  0.1239   0.0226
H10   -0.1820  0.0242   0.1742
H11   0.0038   -0.1078  0.1998
H12   0.2105   -0.1191  -0.0255
H13   0.1715   -0.2526  0.2728
H14   -0.0354  0.1702   -0.2842
H15   -0.0931  0.2435   -0.1331
H16   -0.1806  0.1076   -0.2032

26.4 kJ/mol higher:
atom  x (nm)   y (nm)   z (nm)
C1    -0.1479  0.0582   0.0756
C2    -0.0337  0.0059   0.0253
C3    0.0450   -0.0781  0.1027
C4    0.1644   -0.1435  0.0710
S5    0.2556   -0.2512  0.1671
C6    0.0095   0.0539   -0.1111
C7    -0.0811  0.1503   -0.1859
O8    0.1109   0.0142   -0.1640
H9    -0.2128  0.1267   0.0202
H10   -0.1807  0.0239   0.1767
H11   0.0045   -0.1096  0.1989
H12   0.2110   -0.1231  -0.0239
H13   0.1737   -0.2491  0.2744
H14   -0.0390  0.1686   -0.2857
H15   -0.0938  0.2451   -0.1300
H16   -0.1800  0.1077   -0.2030

**Cc1ccc(COC(=S)CC#N)cc1**

205.7 kJ/mol higher:
atom  x (nm)   y (nm)   z (nm)
C1    -0.1366  -0.3367  -0.1768
C2    -0.1055  -0.2181  -0.0751
C3    -0.1373  -0.0918  -0.1136
C4    -0.1074  0.0187   -0.0246
C5    -0.0440  -0.0142  0.0923
C6    -0.0132  0.1033   0.1789
O7    0.0394   0.2218   0.1142
C8    0.1677   0.2025   0.0926
S9    0.2738   0.0929   0.1254
C10   0.2076   0.3285   -0.0011
C11   0.1131   0.3436   -0.1236
N12   0.0450   0.3455   -0.2077
C13   -0.0140  -0.1455  0.1358
C14   -0.0329  -0.2453  0.0489
H15   -0.0677  -0.4245  -0.1459
H16   -0.2347  -0.3736  -0.1510
H17   -0.1365  -0.3083  -0.2747
H18   -0.1883  -0.0703  -0.2073
H19   -0.1228  0.1145   -0.0665
H20   0.0509   0.0725   0.2621
H21   -0.1137  0.1532   0.2291
H22   0.1929   0.4193   0.0622
H23   0.3068   0.3177   -0.0364
H24   0.0438   -0.1553  0.2219
H25   -0.0071  -0.3505  0.0675

Relaxed:
atom  x (nm)   y (nm)   z (nm)
C1    -0.1336  -0.3377  -0.1708
C2    -0.1013  -0.2231  -0.0793
C3    -0.1334  -0.0920  -0.1148
C4    -0.1065  0.0140   -0.0294
C5    -0.0451  -0.0090  0.0936
C6    -0.0169  0.1052   0.1868
O7    0.0428   0.2164   0.1165
C8    0.1702   0.2080   0.0812
S9    0.2767   0.0926   0.1223
C10   0.2057   0.3278   -0.0048
C11   0.1148   0.3395   -0.1190
N12   0.0430   0.3469   -0.2092
C13   -0.0113  -0.1390  0.1292
C14   -0.0399  -0.2449  0.0439
H15   -0.0643  -0.4204  -0.1562
H16   -0.2343  -0.3750  -0.1520
H17   -0.1288  -0.3070  -0.2752
H18   -0.1799  -0.0727  -0.2106
H19   -0.1311  0.1151   -0.0594
H20   0.0492   0.0746   0.2678
H21   -0.1083  0.1478   0.2275
H22   0.1970   0.4181   0.0559
H23   0.3080   0.3183   -0.0396
H24   0.0393   -0.1573  0.2231
H25   -0.0124  -0.3456  0.0726